**Enthalpies of homolysis, computed (gas phase, 298.15 K, ±1.7 kJ/mol)**

**FCSCF**

bond: radicals formed | enthalpy of homolysis (kJ/mol)
- C-F: [F] + [CH2]SCF | 442.3
- C-H: F[CH]SCF + [H] | 407.3
- C-S: [CH2]F + FC[S] | 314.1

**FCSCS**

- C-F: [F] + [CH2]SCS | 441.5
- C-H: F[CH]SCS + [H] | 405.0
- C-H: FCS[CH]S + [H] | 382.0
- S-H: FCSC[S] + [H] | 365.3
- C-S: [CH2]F + [S]CS | 317.6
- C-S: [CH2]SCF + [SH] | 287.4
- C-S: FC[S] + [CH2]S | 283.5

**N#CCCSCCCO**

- C-C: [C]#N + [CH2]CSCCCO | 504.6
- O-H: N#CCCSCCC[O] + [H] | 442.3
- C-H: N#CCCSC[CH]CO + [H] | 407.6
- C-O: [CH2]CCSCCC#N + [OH] | 403.8
- C-H: N#CCCSCC[CH]O + [H] | 392.7
- C-H: N#CC[CH]SCCCO + [H] | 390.5
- C-H: N#CCCS[CH]CCO + [H] | 389.1
- C-H: N#C[CH]CSCCCO + [H] | 382.8
- C-C: [CH2]CSCCC#N + [CH2]O | 363.5
- C-C: [CH2]SCCC#N + [CH2]CO | 350.8
- C-C: [CH2]C#N + [CH2]SCCCO | 319.1
- C-S: N#CCC[S] + [CH2]CCO | 317.6
- C-S: [CH2]CC#N + OCCC[S] | 313.0